## Reaction enthalpies from bond strengths (calculated, isolated molecules, 298.15 K, bond dissociation enthalpies in kcal/mol, from a machine-learned potential, ±0.5 kcal/mol)

O=[N+]([O-])C=CC1CCC1 + ammonia, N → aminocyclobutane, NC1CCC1 + C=C[N+](=O)[O-]; broken C-C in O=[N+]([O-])C=CC1CCC1 106.3, N-H in ammonia, N 107.2; formed C-N in aminocyclobutane, NC1CCC1 88.5, C-H in C=C[N+](=O)[O-] 113.9; ΔH 213.5 - 202.4 = 11.1 kcal/mol

COCC(O)CN + hydrogen peroxide, OO → COCC(O)CO + hydroxylamine, NO; broken C-N in COCC(O)CN 87.3, O-O in hydrogen peroxide, OO 50.1; formed C-O in COCC(O)CO 96.4, N-O in hydroxylamine, NO 63.6; ΔH 137.4 - 160.0 = -22.6 kcal/mol